Reaction enthalpies from bond strengths (computed, isolated molecules, 298.15 K, bond dissociation enthalpies in kcal/mol, ±0.6 kcal/mol)

Cc1ccc(NCC(=O)O)cc1 + BrBr (bromine) -> Br (hydrogen bromide) + Cc1ccc(NC(Br)C(=O)O)cc1: ΔH -13.7 kcal/mol
  broken: H-C in Cc1ccc(NCC(=O)O)cc1 77.9, Br-Br in BrBr (bromine) 46.0
  formed: H-Br in Br (hydrogen bromide) 87.2, C-Br in Cc1ccc(NC(Br)C(=O)O)cc1 50.4